Computed bond dissociation enthalpies (isolated molecules, 298.15 K, some bonds left out, ±2 kJ/mol)

**N#Cc1nc2ccc(Cl)cc2[nH]1**

bond	radicals formed	bond dissociation enthalpy (kJ/mol)
C-Cl	N#Cc1nc2cc[c]cc2[nH]1 + chlorine atom ([Cl])	404.1
N-H	N#CC1=Nc2ccc(Cl)cc2[N]1 + hydrogen atom ([H])	414.8
C-H	N#Cc1nc2c[c]c(Cl)cc2[nH]1 + hydrogen atom ([H])	481.4
C-H	N#Cc1nc2[c]cc(Cl)cc2[nH]1 + hydrogen atom ([H])	482.8
C-H	N#Cc1nc2ccc(Cl)[c]c2[nH]1 + hydrogen atom ([H])	484.5
C-C	[C]#N + Clc1ccc2n[c][nH]c2c1	554.2

**OCc1cccc2cc(S)[nH]c12**

bond	radicals formed	bond dissociation enthalpy (kJ/mol)
S-H	OCc1cccc2cc([S])[nH]c12 + hydrogen atom ([H])	303.6
C-O	hydroxyl radical ([OH]) + [CH2]c1cccc2cc(S)[nH]c12	345.9
C-H	O[CH]c1cccc2cc(S)[nH]c12 + hydrogen atom ([H])	348.5
N-H	OCc1cccc2c1[N]C(S)=C2 + hydrogen atom ([H])	386.5
C-S	OCc1cccc2c[c][nH]c12 + sulfanyl radical ([SH])	395.6
O-H	[O]Cc1cccc2cc(S)[nH]c12 + hydrogen atom ([H])	441.3
C-H	OCc1[c]ccc2cc(S)[nH]c12 + hydrogen atom ([H])	473.1
C-H	OCc1c[c]cc2cc(S)[nH]c12 + hydrogen atom ([H])	473.3
C-H	OCc1cc[c]c2cc(S)[nH]c12 + hydrogen atom ([H])	474.1
C-H	OCc1cccc2[c]c(S)[nH]c12 + hydrogen atom ([H])	503.6

**CC(C)C1CN(CN)CCO1**

bond	radicals formed	bond dissociation enthalpy (kJ/mol)
C-N	CC(C)C1C[N]CCO1 + [CH2]N	320.1
C-N	[CH2]N1CCOC(C(C)C)C1 + amino radical ([NH2])	338.1
C-C	isopropyl radical (C[CH]C) + NCN1C[CH]OCC1	364.0
C-C	methyl radical ([CH3]) + C[CH]C1CN(CN)CCO1	372.0
C-H	CC(C)C1[CH]N(CN)CCO1 + hydrogen atom ([H])	386.5
C-H	CC(C)C1CN([CH]N)CCO1 + hydrogen atom ([H])	386.6
C-H	CC(C)C1CN(CN)[CH]CO1 + hydrogen atom ([H])	389.2
C-H	CC(C)[C]1CN(CN)CCO1 + hydrogen atom ([H])	402.7
C-H	CC(C)C1CN(CN)C[CH]O1 + hydrogen atom ([H])	406.5
C-H	C[C](C)C1CN(CN)CCO1 + hydrogen atom ([H])	407.9
N-H	CC(C)C1CN(C[NH])CCO1 + hydrogen atom ([H])	423.2
C-H	[CH2]C(C)C1CN(CN)CCO1 + hydrogen atom ([H])	424.8

**Nc1cc(C2CC2)[nH]n1**

bond	radicals formed	bond dissociation enthalpy (kJ/mol)
N-H	NC1=N[N]C(C2CC2)=C1 + hydrogen atom ([H])	374.4
N-H	[NH]c1cc(C2CC2)[nH]n1 + hydrogen atom ([H])	376.7
C-H	Nc1cc([C]2CC2)[nH]n1 + hydrogen atom ([H])	408.6
C-H	Nc1cc(C2[CH]C2)[nH]n1 + hydrogen atom ([H])	453.4
C-N	amino radical ([NH2]) + [c]1cc(C2CC2)[nH]n1	454.7
C-C	Nc1c[c][nH]n1 + [CH]1CC1	499.6
C-H	Nc1[c]c(C2CC2)[nH]n1 + hydrogen atom ([H])	503.5

**O=C1OC([N+](=O)[O-])CC1[N+](=O)[O-]**

bond	radicals formed	bond dissociation enthalpy (kJ/mol)
C-N	O=C1[CH]CC([N+](=O)[O-])O1 + O=[N+][O-]	205.8
C-N	O=C1O[CH]CC1[N+](=O)[O-] + O=[N+][O-]	241.0
C-H	O=C1OC([N+](=O)[O-])C[C]1[N+](=O)[O-] + hydrogen atom ([H])	409.8
C-H	O=C1O[C]([N+](=O)[O-])CC1[N+](=O)[O-] + hydrogen atom ([H])	414.0
C-H	O=C1OC([N+](=O)[O-])[CH]C1[N+](=O)[O-] + hydrogen atom ([H])	426.5

**C=CCCCCSC**

bond	radicals formed	bond dissociation enthalpy (kJ/mol)
C-S	[CH2]CCCC=C + C[S]	305.0
C-S	C=CCCCC[S] + methyl radical ([CH3])	306.4
C-C	allyl radical ([CH2]C=C) + [CH2]CCSC	312.4
C-C	[CH2]CCC=C + [CH2]SC	341.8
C-H	C=C[CH]CCCSC + hydrogen atom ([H])	357.6
C-C	[CH2]CC=C + [CH2]CSC	370.1
C-H	C=CCCC[CH]SC + hydrogen atom ([H])	389.1
C-H	[CH2]SCCCCC=C + hydrogen atom ([H])	391.2
C-H	C=CCC[CH]CSC + hydrogen atom ([H])	405.3
C-H	C=CC[CH]CCSC + hydrogen atom ([H])	414.5
C-C	vinyl radical ([CH]=C) + [CH2]CCCSC	420.3
C-H	C=[C]CCCCSC + hydrogen atom ([H])	450.0
C-H	[CH]=CCCCCSC + hydrogen atom ([H])	466.3

**CN(C)c1cccc(C(=O)OCC(N)=O)c1**

bond	radicals formed	bond dissociation enthalpy (kJ/mol)
C-N	methyl radical ([CH3]) + C[N]c1cccc(C(=O)OCC(N)=O)c1	297.1
C-O	CN(C)c1cccc(C([O])=O)c1 + [CH2]C(N)=O	353.2
C-C	[CH2]OC(=O)c1cccc(N(C)C)c1 + N[C]=O	357.9
C-H	[CH2]N(C)c1cccc(C(=O)OCC(N)=O)c1 + hydrogen atom ([H])	380.1
C-H	CN(C)c1cccc(C(=O)O[CH]C(N)=O)c1 + hydrogen atom ([H])	386.5
C-N	C[N]C + NC(=O)COC(=O)c1c[c]ccc1	401.0
C-O	CN(C)c1cccc([C]=O)c1 + NC(=O)C[O]	410.9
C-N	CN(C)c1cccc(C(=O)OC[C]=O)c1 + amino radical ([NH2])	418.5
C-C	CN(C)c1c[c]ccc1 + NC(=O)CO[C]=O	454.3
C-H	CN(C)c1[c]ccc(C(=O)OCC(N)=O)c1 + hydrogen atom ([H])	467.4
C-H	CN(C)c1c[c]cc(C(=O)OCC(N)=O)c1 + hydrogen atom ([H])	471.0
C-H	CN(C)c1[c]c(C(=O)OCC(N)=O)ccc1 + hydrogen atom ([H])	471.4
N-H	CN(C)c1cccc(C(=O)OCC([NH])=O)c1 + hydrogen atom ([H])	473.9
C-H	CN(C)c1cc[c]c(C(=O)OCC(N)=O)c1 + hydrogen atom ([H])	476.7

**CN(c1ccc2ccccc2c1)c1nccs1**

bond	radicals formed	bond dissociation enthalpy (kJ/mol)
C-N	methyl radical ([CH3]) + c1ccc2cc([N]c3nccs3)ccc2c1	270.5
C-N	C[N]c1ccc2ccccc2c1 + [c]1nccs1	369.0
C-H	[CH2]N(c1ccc2ccccc2c1)c1nccs1 + hydrogen atom ([H])	386.4
C-H	CN(c1[c]cc2ccccc2c1)c1nccs1 + hydrogen atom ([H])	460.3
C-H	CN(c1[c]c2ccccc2cc1)c1nccs1 + hydrogen atom ([H])	462.5
C-H	CN(c1ccc2cc[c]cc2c1)c1nccs1 + hydrogen atom ([H])	472.1
C-H	CN(c1ccc2c[c]ccc2c1)c1nccs1 + hydrogen atom ([H])	472.6
C-H	CN(c1c[c]c2ccccc2c1)c1nccs1 + hydrogen atom ([H])	472.9
C-H	CN(c1ccc2[c]cccc2c1)c1nccs1 + hydrogen atom ([H])	473.5
C-H	CN(c1ccc2ccc[c]c2c1)c1nccs1 + hydrogen atom ([H])	473.6
C-H	CN(c1ccc2ccccc2c1)c1n[c]cs1 + hydrogen atom ([H])	476.0
C-H	CN(c1ccc2ccccc2c1)c1nc[c]s1 + hydrogen atom ([H])	494.8